## Conformers (calculated, gas phase, atoms numbered as in the SMILES, hydrogens last, ±0.1 kcal/mol)

### CO[C@H]1CC[C@H](SC)[C@@H](C2CC2)C1

conformer: shape | ΔE (kcal/mol)
1: C1-O2-C3-C4 167°; C5-C6-S7-C8 58°; C6-C9-C10-C11 -163°; O2 on C3 equatorial; S7 on C6 equatorial; C10 on C9 equatorial | 0.00
2: C1-O2-C3-C4 72°; C5-C6-S7-C8 59°; C6-C9-C10-C11 -163°; O2 on C3 equatorial; S7 on C6 equatorial; C10 on C9 equatorial | 0.08
3: C1-O2-C3-C4 163°; C5-C6-S7-C8 -62°; C6-C9-C10-C11 -94°; O2 on C3 equatorial; S7 on C6 equatorial; C10 on C9 equatorial | 0.82
4: C1-O2-C3-C4 74°; C5-C6-S7-C8 -62°; C6-C9-C10-C11 -94°; O2 on C3 equatorial; S7 on C6 equatorial; C10 on C9 equatorial | 0.83
5: C1-O2-C3-C4 73°; C5-C6-S7-C8 -70°; C6-C9-C10-C11 75°; O2 on C3 equatorial; S7 on C6 equatorial; C10 on C9 equatorial | 1.50

### CO[C@H]1CC[C@@H](SC)[C@@H](C2CC2)C1

1: C1-O2-C3-C4 73°; C5-C6-S7-C8 -140°; C6-C9-C10-C11 -149°; O2 on C3 equatorial; S7 on C6 axial; C10 on C9 equatorial | 0.00
2: C1-O2-C3-C4 167°; C5-C6-S7-C8 -75°; C6-C9-C10-C11 -147°; O2 on C3 equatorial; S7 on C6 axial; C10 on C9 equatorial | 0.12
3: C1-O2-C3-C4 72°; C5-C6-S7-C8 -76°; C6-C9-C10-C11 -147°; O2 on C3 equatorial; S7 on C6 axial; C10 on C9 equatorial | 0.23
4: C1-O2-C3-C4 -70°; C5-C6-S7-C8 -139°; C6-C9-C10-C11 -149°; O2 on C3 equatorial; S7 on C6 axial; C10 on C9 equatorial | 1.66
5: C1-O2-C3-C4 -67°; C5-C6-S7-C8 -67°; C6-C9-C10-C11 -148°; O2 on C3 equatorial; S7 on C6 axial; C10 on C9 equatorial | 1.85

### CS(=O)(=O)[C@H]1C[C@H](CO)CC[C@@H]1Cl

1: C1-S2-C5-C6 57°; C6-C7-C8-O9 60°; C7-C8-O9-H23 177°; S2 on C5 axial; C8 on C7 equatorial; Cl13 on C12 axial | 0.00
2: C1-S2-C5-C6 159°; C6-C7-C8-O9 58°; C7-C8-O9-H23 61°; S2 on C5 axial; C8 on C7 equatorial; Cl13 on C12 axial | 0.50
3: C1-S2-C5-C6 161°; C6-C7-C8-O9 178°; C7-C8-O9-H23 -68°; S2 on C5 axial; C8 on C7 equatorial; Cl13 on C12 axial | 0.66
4: C1-S2-C5-C6 161°; C6-C7-C8-O9 -61°; C7-C8-O9-H23 179°; S2 on C5 axial; C8 on C7 equatorial; Cl13 on C12 axial | 0.72
5: C1-S2-C5-C6 160°; C6-C7-C8-O9 -59°; C7-C8-O9-H23 -73°; S2 on C5 axial; C8 on C7 equatorial; Cl13 on C12 axial | 0.92

### CS(=O)(=O)[C@H]1C[C@@H](CO)CC[C@H]1Cl

1: C1-S2-C5-C6 -49°; C6-C7-C8-O9 -60°; C7-C8-O9-H23 -179°; S2 on C5 equatorial; C8 on C7 equatorial; Cl13 on C12 axial | 0.00
2: C1-S2-C5-C6 -49°; C6-C7-C8-O9 59°; C7-C8-O9-H23 73°; S2 on C5 equatorial; C8 on C7 equatorial; Cl13 on C12 axial | 0.32
3: C1-S2-C5-C6 -51°; C6-C7-C8-O9 -177°; C7-C8-O9-H23 72°; S2 on C5 equatorial; C8 on C7 equatorial; Cl13 on C12 axial | 0.32
4: C1-S2-C5-C6 -165°; C6-C7-C8-O9 -176°; C7-C8-O9-H23 -180°; S2 on C5 equatorial; C8 on C7 equatorial; Cl13 on C12 axial | 2.29
5: C1-S2-C5-C6 77°; C6-C7-C8-O9 -60°; C7-C8-O9-H23 -73°; S2 on C5 equatorial; C8 on C7 equatorial; Cl13 on C12 axial | 2.46